Calculated conformers (gas phase, atoms numbered as in the SMILES, hydrogens last, from a machine-learned potential, ±0.4 kJ/mol):

N#CC/C=N\C(=O)Cc1ccc(C(F)(F)F)cc1

conformer,shape,ΔE (kJ/mol)
1,C2-C3-C4-N5 134°; C4-N5-C6-O7 75°; N5-C6-C8-C9 82°; C6-C8-C9-C10 -95°; C11-C12-C13-F14 -132°,0.00
2,C2-C3-C4-N5 134°; C4-N5-C6-O7 75°; N5-C6-C8-C9 84°; C6-C8-C9-C10 81°; C11-C12-C13-F14 35°,0.22
3,C2-C3-C4-N5 126°; C4-N5-C6-O7 73°; N5-C6-C8-C9 71°; C6-C8-C9-C10 80°; C11-C12-C13-F14 -153°,0.34
4,C2-C3-C4-N5 137°; C4-N5-C6-O7 74°; N5-C6-C8-C9 80°; C6-C8-C9-C10 82°; C11-C12-C13-F14 -147°,0.47

C=CCc1cc(Cc2ccccc2)[nH]n1

conformer,shape,ΔE (kJ/mol)
1,C1-C2-C3-C4 -122°; C2-C3-C4-C5 59°; C5-C6-C7-C8 -149°; C6-C7-C8-C9 77°,0.00
2,C1-C2-C3-C4 120°; C2-C3-C4-C5 -56°; C5-C6-C7-C8 -149°; C6-C7-C8-C9 -116°,0.16
3,C1-C2-C3-C4 -5°; C2-C3-C4-C5 -75°; C5-C6-C7-C8 158°; C6-C7-C8-C9 101°,1.57
4,C1-C2-C3-C4 6°; C2-C3-C4-C5 76°; C5-C6-C7-C8 158°; C6-C7-C8-C9 104°,1.65
5,C1-C2-C3-C4 5°; C2-C3-C4-C5 79°; C5-C6-C7-C8 -138°; C6-C7-C8-C9 66°,1.89

NC(=O)c1ncnnc1CCO

conformer,shape,ΔE (kJ/mol)
1,H13-N1-C2-O3 174°; N1-C2-C4-N5 11°; N8-C9-C10-C11 88°; C9-C10-C11-O12 55°; C10-C11-O12-H20 44°; hydrogen bond O12-H···O3 1.97 Å,0.00
2,H13-N1-C2-O3 180°; N1-C2-C4-N5 1°; N8-C9-C10-C11 4°; C9-C10-C11-O12 -66°; C10-C11-O12-H20 71°; hydrogen bond O12-H···N8 2.17 Å,5.46
3,H13-N1-C2-O3 -179°; N1-C2-C4-N5 0°; N8-C9-C10-C11 -100°; C9-C10-C11-O12 51°; C10-C11-O12-H20 53°,9.92
4,H13-N1-C2-O3 3°; N1-C2-C4-N5 6°; N8-C9-C10-C11 98°; C9-C10-C11-O12 169°; C10-C11-O12-H20 -70°,11.42
5,H13-N1-C2-O3 6°; N1-C2-C4-N5 21°; N8-C9-C10-C11 -83°; C9-C10-C11-O12 -59°; C10-C11-O12-H20 176°,14.27